Computed geometry (isolated molecules, Å, at the energy minimum):

29
C10H16N2O
C -1.396 -1.243 2.763
H 2.890 -0.282 -3.035
H -1.868 -2.186 2.995
C -1.405 0.063 3.561
H 3.008 1.463 -2.770
C 1.697 0.396 -1.369
O -1.649 0.466 -1.141
H -2.438 1.437 2.172
H -1.916 0.265 4.489
H 0.694 -0.411 2.964
H -0.666 1.520 2.053
C 1.112 0.781 -3.627
H -0.789 0.155 -3.132
C 2.335 0.608 -2.737
C -0.690 -0.205 -0.791
H 0.759 -1.546 -1.595
C -0.173 -0.777 3.502
C -1.515 0.873 2.273
H 2.363 -0.061 -0.638
H 0.055 -1.345 4.392
H -2.557 -0.595 1.036
H 0.734 1.805 -3.539
N 0.156 -0.207 -3.104
N -0.586 -0.728 0.453
H 1.327 0.586 -4.676
H 1.351 1.352 -0.970
C -1.571 -0.466 1.474
C 0.486 -0.492 -1.710
H 0.249 -1.226 0.706
SMILES: O=C(N[C@@H]1C[C@@H]2C[C@@H]21)[C@@H]1CCCN1